Bond dissociation enthalpy by substituent (calculated, isolated molecules, 298.15 K, from a machine-learned potential, ±2 kJ/mol):

substituent,molecule,product,bond dissociation enthalpy (kJ/mol)
mercapto,O=C(S)Cc1ccco1,O=C(S)[CH]c1ccco1 + [H],330.8
4-(trifluoromethyl)phenyl,O=C(Cc1ccco1)c1ccc(C(F)(F)F)cc1,O=C([CH]c1ccco1)c1ccc(C(F)(F)F)cc1 + [H],327.0
hydroxymethyl,O=C(CO)Cc1ccco1,O=C([CH]c1ccco1)CO + [H],334.6
acetamido,CC(=O)NC(=O)Cc1ccco1,CC(=O)NC(=O)[CH]c1ccco1 + [H],336.5
benzyl,O=C(Cc1ccccc1)Cc1ccco1,O=C([CH]c1ccco1)Cc1ccccc1 + [H],332.5
H,O=CCc1ccco1,O=C[CH]c1ccco1 + [H],324.7
methylthio,CSC(=O)Cc1ccco1,CSC(=O)[CH]c1ccco1 + [H],330.3
allyl,C=CCC(=O)Cc1ccco1,C=CCC(=O)[CH]c1ccco1 + [H],329.9